Calculated deprotonation enthalpies of N#CCC=CC=NCC#N (isolated molecules, 298.15 K, ±2 kJ/mol):

ion formed: atom; deprotonation enthalpy (kJ/mol)
N#C[CH-]C=CC=NCC#N: C; 1370.7
N#C[CH-]N=CC=CCC#N: C; 1415.5